## Isomers, calculated (gas phase, 298.15 K, machine-learned potential, ±0.2 kcal/mol)

### C8H6F3NO

isomer	ΔH relative to the lowest isomer listed (kcal/mol)
FC(F)(F)[C@H]1O[C@@H]1c1ccncc1	0.0
FC(F)(F)[C@H]1O[C@H]1c1ccncc1	2.7

### C8H19ClN2O2SSi

isomer	ΔH relative to the lowest isomer listed (kcal/mol)
C[Si](C)(C)[C@H]1CN[C@@H](S(N)(=O)=O)C[C@@H]1Cl	0.0
C[Si](C)(C)[C@H]1CN[C@H](S(N)(=O)=O)C[C@H]1Cl	0.0
C[Si](C)(C)[C@H]1CN[C@H](S(N)(=O)=O)C[C@@H]1Cl	0.6
C[Si](C)(C)[C@H]1CN[C@@H](S(N)(=O)=O)C[C@H]1Cl	3.8